**Deprotonation enthalpies (computed, gas phase, 298.15 K, ±2 kJ/mol)**

**O=[N+]([O-])NC1CCCCC1**

ion formed: atom | deprotonation enthalpy (kJ/mol)
O=[N+]([O-])[N-]C1CCCCC1: N | 1428

**OC1CCCC(Cc2ccccc2)C1**

[O-]C1CCCC(Cc2ccccc2)C1: O | 1556